# Isomers, computed (gas phase, 298.15 K, ±1.3 kJ/mol)

## C12H21N5O3S

{"isomer": "N#C[C@H]1C[C@H](NC(=O)[C@@H]2CCCNCN2)[C@H](S(N)(=O)=O)C1", "relative_enthalpy_kj_per_mol": 18}
{"isomer": "N#C[C@H]1C[C@@H](NC(=O)[C@@H]2CCCNCN2)[C@@H](S(N)(=O)=O)C1", "relative_enthalpy_kj_per_mol": 17}
{"isomer": "N#C[C@H]1C[C@H](S(N)(=O)=O)[C@@H](NC(=O)[C@@H]2CCCNCN2)C1", "relative_enthalpy_kj_per_mol": 10}
{"isomer": "N#C[C@H]1C[C@H](S(N)(=O)=O)[C@@H](NC(=O)[C@H]2CCCNCN2)C1", "relative_enthalpy_kj_per_mol": 0}

## C14H22N2O8

{"isomer": "CC(C)[C@H]1CC[C@@H](N(O)C(=O)O)CC[C@H]1/C=N\\OC(=O)OC(=O)O", "relative_enthalpy_kj_per_mol": 35}
{"isomer": "CC(C)[C@H]1CC[C@H](N(O)C(=O)O)CC[C@H]1/C=N/OC(=O)OC(=O)O", "relative_enthalpy_kj_per_mol": 33}
{"isomer": "CC(C)[C@H]1CC[C@H](N(O)C(=O)O)CC[C@@H]1/C=N\\OC(=O)OC(=O)O", "relative_enthalpy_kj_per_mol": 22}
{"isomer": "CC(C)[C@H]1CC[C@H](N(O)C(=O)O)CC[C@@H]1/C=N/OC(=O)OC(=O)O", "relative_enthalpy_kj_per_mol": 0}

## C17H24N2S

{"isomer": "c1ncc2c(n1)CC[C@H]1C[C@H](CC[C@@H]3CCCS3)C[C@H]21", "relative_enthalpy_kj_per_mol": 8}
{"isomer": "c1ncc2c(n1)CC[C@H]1C[C@H](CC[C@H]3CCCS3)C[C@H]21", "relative_enthalpy_kj_per_mol": 7}
{"isomer": "c1ncc2c(n1)CC[C@H]1C[C@H](CC[C@H]3CCCS3)C[C@@H]21", "relative_enthalpy_kj_per_mol": 1}
{"isomer": "c1ncc2c(n1)CC[C@H]1C[C@H](CC[C@@H]3CCCS3)C[C@@H]21", "relative_enthalpy_kj_per_mol": 0}

## C11H10Cl2O

{"isomer": "C=C[C@H](O/C=C/Cl)c1ccc(Cl)cc1", "relative_enthalpy_kj_per_mol": 2}
{"isomer": "C=C[C@H](O/C=C\\Cl)c1ccc(Cl)cc1", "relative_enthalpy_kj_per_mol": 0}

## C15H19N3O3S

{"isomer": "CC[C@H]1OCS[C@H]2C[C@@H](CC(=O)c3ncccn3)[C@]12C(N)=O", "relative_enthalpy_kj_per_mol": 37}
{"isomer": "CC[C@H]1OCS[C@H]2C[C@H](CC(=O)c3ncccn3)[C@]12C(N)=O", "relative_enthalpy_kj_per_mol": 33}
{"isomer": "CC[C@H]1OCS[C@H]2C[C@@H](CC(=O)c3ncccn3)[C@@]12C(N)=O", "relative_enthalpy_kj_per_mol": 0}
{"isomer": "CC[C@H]1OCS[C@H]2C[C@H](CC(=O)c3ncccn3)[C@@]12C(N)=O", "relative_enthalpy_kj_per_mol": 0}

## C4H5F3O

{"isomer": "O[C@H]1C[C@H]1C(F)(F)F", "relative_enthalpy_kj_per_mol": 7}
{"isomer": "O[C@H]1C[C@@H]1C(F)(F)F", "relative_enthalpy_kj_per_mol": 0}